**Computed vibrations (isolated molecules, harmonic)**

**C#CC[C@@H](O)[C@@H](O)C(N)=O, C6H9NO3**

Harmonic vibrations (cm^-1): 59, 70, 91, 116, 216, 273, 326, 345, 362, 389, 402, 431, 433, 511, 548, 560, 630, 646, 665, 666, 739, 875, 883, 974, 1051, 1078, 1114, 1134, 1172, 1220, 1264, 1290, 1306, 1345, 1372, 1387, 1440, 1473, 1488, 1632, 1758, 2172, 3003, 3026, 3060, 3127, 3460, 3568, 3649, 3715, 3788
Zero-point energy: 397 kJ/mol
Entropy at 298.15 K (vibrations below 60 cm^-1 counted as 60): 423.9 J/(mol K)
Rotational constants (GHz): 2.833, 0.755, 0.630

**C#CC[C@@H](O)[C@H](O)C(N)=O, C6H9NO3**

Harmonic vibrations (cm^-1): 65, 69, 97, 133, 194, 247, 324, 340, 360, 389, 416, 423, 475, 497, 554, 568, 634, 648, 664, 668, 746, 833, 882, 977, 1023, 1082, 1118, 1130, 1159, 1238, 1258, 1288, 1311, 1342, 1370, 1406, 1444, 1475, 1483, 1630, 1758, 2172, 3022, 3044, 3056, 3113, 3459, 3566, 3662, 3714, 3793
Zero-point energy: 397 kJ/mol
Entropy at 298.15 K (vibrations below 60 cm^-1 counted as 60): 422.5 J/(mol K)
Rotational constants (GHz): 2.267, 0.838, 0.771

**NC(=O)c1c(S(=O)(=O)C2CC2)ccnc1S, C9H10N2O3S2**

Harmonic vibrations (cm^-1): 44, 57, 65, 76, 119, 145, 162, 176, 196, 228, 258, 268, 291, 299, 373, 374, 388, 407, 435, 475, 504, 553, 575, 594, 600, 653, 717, 751, 791, 796, 798, 824, 851, 862, 920, 932, 934, 993, 1068, 1075, 1089, 1100, 1116, 1131, 1137, 1171, 1196, 1208, 1217, 1239, 1244, 1344, 1364, 1380, 1410, 1464, 1478, 1503, 1591, 1604, 1634, 1757, 2714, 3154, 3162, 3187, 3213, 3226, 3248, 3262, 3589, 3723
Zero-point energy: 493 kJ/mol
Entropy at 298.15 K (vibrations below 60 cm^-1 counted as 60): 523.4 J/(mol K)
Rotational constants (GHz): 0.771, 0.339, 0.286

**CC(=O)N[C@@H]1[C@@H](O)CC[C@@H](O)O[C@@H]1O, C8H15NO5**

Harmonic vibrations (cm^-1): 43, 57, 63, 85, 108, 145, 159, 196, 258, 264, 303, 310, 317, 329, 361, 386, 434, 452, 459, 468, 508, 567, 615, 636, 662, 695, 732, 817, 862, 903, 957, 979, 998, 1017, 1039, 1061, 1068, 1080, 1106, 1128, 1147, 1154, 1161, 1192, 1241, 1258, 1264, 1282, 1308, 1336, 1360, 1369, 1398, 1401, 1407, 1416, 1420, 1445, 1458, 1468, 1481, 1483, 1495, 1509, 1548, 1734, 3046, 3056, 3057, 3058, 3067, 3069, 3076, 3101, 3118, 3142, 3151, 3650, 3833, 3838, 3839
Zero-point energy: 643 kJ/mol
Entropy at 298.15 K (vibrations below 60 cm^-1 counted as 60): 502.6 J/(mol K)
Rotational constants (GHz): 1.068, 0.479, 0.416